**Deprotonation enthalpies of C=CC(Cl)(C(C)=O)c1nc[nH]n1, computed (isolated molecules, 298.15 K, from a machine-learned potential, ±0.5 kcal/mol)**

ion formed: atom | deprotonation enthalpy (kcal/mol)
C=CC(Cl)(C(C)=O)c1nc[n-]n1: N | 330.8
C=CC(Cl)(C([CH2-])=O)c1nc[nH]n1: C | 359.3